**Geometry (computed, gas phase, Å, at the energy minimum)**

28
C12H11F3O2
H -3.2480 -0.4729 2.8535
H 1.6138 -1.0816 -2.9640
O 1.4926 -2.4836 1.4977
C 0.2406 0.5492 -2.7273
H 1.0991 1.3472 1.8969
O -1.6951 0.9523 2.5789
H 2.1652 -1.1936 -0.5570
F 0.7933 1.4593 -4.8257
C -0.3520 1.4391 -1.8387
H -0.4990 2.0633 0.2046
C -0.0333 1.3744 -0.4887
C 1.1535 -0.3938 -2.2695
C 1.4653 -0.4534 -0.9172
H -1.8819 -0.5403 4.0810
C 0.8733 0.4264 -0.0103
H -0.2895 -2.7236 2.3868
H -1.0587 2.1730 -2.1979
C 1.1785 0.3504 1.4634
H -1.5823 -0.4269 0.9848
F -1.2911 1.1189 -4.4212
C -0.0622 0.6421 -4.1921
C 0.4965 -2.0414 2.0137
H 2.1978 -0.0028 1.6137
C -2.2066 -0.2864 3.0796
F 0.0227 -0.5479 -4.7976
C -1.2249 -0.2631 1.9960
C 0.2291 -0.5696 2.2422
H 0.4034 -0.4144 3.3146

Structure: O=C[C@@H](Cc1ccc(C(F)(F)F)cc1)[C@H]1CO1